**Bond strengths, calculated (gas phase, 298.15 K, ±0.4 kcal/mol)**

CS(=O)C1NC1[N+](=O)[O-]:

{"bond": "C-H", "radicals_formed": "CS(=O)C1N[C]1[N+](=O)[O-] + [H]", "bond_dissociation_enthalpy_kcal_per_mol": 107.7}
{"bond": "C-H", "radicals_formed": "CS(=O)[C]1NC1[N+](=O)[O-] + [H]", "bond_dissociation_enthalpy_kcal_per_mol": 103.8}
{"bond": "C-H", "radicals_formed": "[CH2]S(=O)C1NC1[N+](=O)[O-] + [H]", "bond_dissociation_enthalpy_kcal_per_mol": 102.8}
{"bond": "N-H", "radicals_formed": "CS(=O)C1[N]C1[N+](=O)[O-] + [H]", "bond_dissociation_enthalpy_kcal_per_mol": 99.2}
{"bond": "C-N", "radicals_formed": "CS(=O)C1[CH]N1 + O=[N+][O-]", "bond_dissociation_enthalpy_kcal_per_mol": 64.7}
{"bond": "C-S", "radicals_formed": "C[S]=O + O=[N+]([O-])C1[CH]N1", "bond_dissociation_enthalpy_kcal_per_mol": 58.3}
{"bond": "C-S", "radicals_formed": "[CH3] + O=[S]C1NC1[N+](=O)[O-]", "bond_dissociation_enthalpy_kcal_per_mol": 55.9}

CSC1NC1C:

{"bond": "C-H", "radicals_formed": "CSC1N[C]1C + [H]", "bond_dissociation_enthalpy_kcal_per_mol": 104.0}
{"bond": "C-H", "radicals_formed": "[CH2]C1NC1SC + [H]", "bond_dissociation_enthalpy_kcal_per_mol": 99.9}
{"bond": "C-H", "radicals_formed": "CS[C]1NC1C + [H]", "bond_dissociation_enthalpy_kcal_per_mol": 99.6}
{"bond": "C-C", "radicals_formed": "CSC1[CH]N1 + [CH3]", "bond_dissociation_enthalpy_kcal_per_mol": 96.6}
{"bond": "N-H", "radicals_formed": "CSC1[N]C1C + [H]", "bond_dissociation_enthalpy_kcal_per_mol": 95.4}
{"bond": "C-H", "radicals_formed": "[CH2]SC1NC1C + [H]", "bond_dissociation_enthalpy_kcal_per_mol": 94.5}
{"bond": "C-S", "radicals_formed": "C[S] + CC1[CH]N1", "bond_dissociation_enthalpy_kcal_per_mol": 80.0}
{"bond": "C-S", "radicals_formed": "[CH3] + CC1NC1[S]", "bond_dissociation_enthalpy_kcal_per_mol": 70.2}

CSC1NC1CO:

{"bond": "O-H", "radicals_formed": "CSC1NC1C[O] + [H]", "bond_dissociation_enthalpy_kcal_per_mol": 106.7}
{"bond": "C-H", "radicals_formed": "CSC1N[C]1CO + [H]", "bond_dissociation_enthalpy_kcal_per_mol": 103.4}
{"bond": "C-H", "radicals_formed": "CS[C]1NC1CO + [H]", "bond_dissociation_enthalpy_kcal_per_mol": 99.6}
{"bond": "N-H", "radicals_formed": "CSC1[N]C1CO + [H]", "bond_dissociation_enthalpy_kcal_per_mol": 96.2}
{"bond": "C-C", "radicals_formed": "CSC1[CH]N1 + [CH2]O", "bond_dissociation_enthalpy_kcal_per_mol": 94.0}
{"bond": "C-H", "radicals_formed": "[CH2]SC1NC1CO + [H]", "bond_dissociation_enthalpy_kcal_per_mol": 93.6}
{"bond": "C-O", "radicals_formed": "[CH2]C1NC1SC + [OH]", "bond_dissociation_enthalpy_kcal_per_mol": 93.1}
{"bond": "C-H", "radicals_formed": "CSC1NC1[CH]O + [H]", "bond_dissociation_enthalpy_kcal_per_mol": 92.3}
{"bond": "C-S", "radicals_formed": "C[S] + OCC1[CH]N1", "bond_dissociation_enthalpy_kcal_per_mol": 79.7}
{"bond": "C-S", "radicals_formed": "[CH3] + OCC1NC1[S]", "bond_dissociation_enthalpy_kcal_per_mol": 69.9}

ClC1NC1C1CCC1:

{"bond": "C-H", "radicals_formed": "Cl[C]1NC1C1CCC1 + [H]", "bond_dissociation_enthalpy_kcal_per_mol": 102.5}
{"bond": "C-H", "radicals_formed": "ClC1N[C]1C1CCC1 + [H]", "bond_dissociation_enthalpy_kcal_per_mol": 102.4}
{"bond": "C-H", "radicals_formed": "ClC1NC1C1[CH]CC1 + [H]", "bond_dissociation_enthalpy_kcal_per_mol": 101.1}
{"bond": "C-H", "radicals_formed": "ClC1NC1C1C[CH]C1 + [H]", "bond_dissociation_enthalpy_kcal_per_mol": 100.4}
{"bond": "C-C", "radicals_formed": "ClC1[CH]N1 + [CH]1CCC1", "bond_dissociation_enthalpy_kcal_per_mol": 98.9}
{"bond": "C-H", "radicals_formed": "ClC1NC1[C]1CCC1 + [H]", "bond_dissociation_enthalpy_kcal_per_mol": 97.4}
{"bond": "N-H", "radicals_formed": "ClC1[N]C1C1CCC1 + [H]", "bond_dissociation_enthalpy_kcal_per_mol": 97.1}
{"bond": "C-Cl", "radicals_formed": "[Cl] + [CH]1NC1C1CCC1", "bond_dissociation_enthalpy_kcal_per_mol": 90.5}

FC(F)(F)C1NC1Br:

{"bond": "C-F", "radicals_formed": "[F] + F[C](F)C1NC1Br", "bond_dissociation_enthalpy_kcal_per_mol": 125.8}
{"bond": "C-H", "radicals_formed": "FC(F)(F)[C]1NC1Br + [H]", "bond_dissociation_enthalpy_kcal_per_mol": 106.4}
{"bond": "C-C", "radicals_formed": "F[C](F)F + BrC1[CH]N1", "bond_dissociation_enthalpy_kcal_per_mol": 103.7}
{"bond": "C-H", "radicals_formed": "FC(F)(F)C1N[C]1Br + [H]", "bond_dissociation_enthalpy_kcal_per_mol": 103.4}
{"bond": "N-H", "radicals_formed": "FC(F)(F)C1[N]C1Br + [H]", "bond_dissociation_enthalpy_kcal_per_mol": 98.0}
{"bond": "C-Br", "radicals_formed": "FC(F)(F)C1[CH]N1 + [Br]", "bond_dissociation_enthalpy_kcal_per_mol": 74.1}

FC1NC1[SiH3]:

{"bond": "C-F", "radicals_formed": "[F] + [SiH3]C1[CH]N1", "bond_dissociation_enthalpy_kcal_per_mol": 120.1}
{"bond": "C-H", "radicals_formed": "F[C]1NC1[SiH3] + [H]", "bond_dissociation_enthalpy_kcal_per_mol": 106.0}
{"bond": "C-H", "radicals_formed": "FC1N[C]1[SiH3] + [H]", "bond_dissociation_enthalpy_kcal_per_mol": 97.3}
{"bond": "N-H", "radicals_formed": "FC1[N]C1[SiH3] + [H]", "bond_dissociation_enthalpy_kcal_per_mol": 95.3}
{"bond": "Si-H", "radicals_formed": "FC1NC1[SiH2] + [H]", "bond_dissociation_enthalpy_kcal_per_mol": 91.7}
{"bond": "C-Si", "radicals_formed": "FC1[CH]N1 + [SiH3]", "bond_dissociation_enthalpy_kcal_per_mol": 89.5}

N#CCC1NC1CF:

{"bond": "C-C", "radicals_formed": "[C]#N + [CH2]C1NC1CF", "bond_dissociation_enthalpy_kcal_per_mol": 117.3}
{"bond": "C-F", "radicals_formed": "[CH2]C1NC1CC#N + [F]", "bond_dissociation_enthalpy_kcal_per_mol": 109.0}
{"bond": "C-H", "radicals_formed": "N#CC[C]1NC1CF + [H]", "bond_dissociation_enthalpy_kcal_per_mol": 105.9}
{"bond": "C-H", "radicals_formed": "N#CCC1N[C]1CF + [H]", "bond_dissociation_enthalpy_kcal_per_mol": 103.6}
{"bond": "C-C", "radicals_formed": "N#CCC1[CH]N1 + [CH2]F", "bond_dissociation_enthalpy_kcal_per_mol": 97.9}
{"bond": "N-H", "radicals_formed": "N#CCC1[N]C1CF + [H]", "bond_dissociation_enthalpy_kcal_per_mol": 97.7}
{"bond": "C-H", "radicals_formed": "N#CCC1NC1[CH]F + [H]", "bond_dissociation_enthalpy_kcal_per_mol": 97.5}
{"bond": "C-H", "radicals_formed": "N#C[CH]C1NC1CF + [H]", "bond_dissociation_enthalpy_kcal_per_mol": 90.4}
{"bond": "C-C", "radicals_formed": "[CH2]C#N + FCC1[CH]N1", "bond_dissociation_enthalpy_kcal_per_mol": 88.9}

NC1NC1C1CO1:

{"bond": "C-H", "radicals_formed": "NC1NC1C1[CH]O1 + [H]", "bond_dissociation_enthalpy_kcal_per_mol": 104.6}
{"bond": "C-H", "radicals_formed": "NC1NC1[C]1CO1 + [H]", "bond_dissociation_enthalpy_kcal_per_mol": 102.8}
{"bond": "C-C", "radicals_formed": "NC1[CH]N1 + [CH]1CO1", "bond_dissociation_enthalpy_kcal_per_mol": 102.2}
{"bond": "C-H", "radicals_formed": "NC1N[C]1C1CO1 + [H]", "bond_dissociation_enthalpy_kcal_per_mol": 101.2}
{"bond": "C-H", "radicals_formed": "N[C]1NC1C1CO1 + [H]", "bond_dissociation_enthalpy_kcal_per_mol": 100.5}
{"bond": "N-H", "radicals_formed": "[NH]C1NC1C1CO1 + [H]", "bond_dissociation_enthalpy_kcal_per_mol": 97.4}
{"bond": "N-H", "radicals_formed": "NC1[N]C1C1CO1 + [H]", "bond_dissociation_enthalpy_kcal_per_mol": 96.7}
{"bond": "C-N", "radicals_formed": "[NH2] + [CH]1NC1C1CO1", "bond_dissociation_enthalpy_kcal_per_mol": 95.9}